## Proton affinities of O=CC1CCCCC1C(=O)O, calculated (gas phase, 298.15 K, from a machine-learned potential, ±2 kJ/mol)

ion formed	atom	proton affinity (kJ/mol)
O=CC1CCCCC1C(O)=[OH+]	O	868